Relaxed molecules, calculated positions (Å). Atoms in the order of the SMILES, hydrogens last

## CO[C@@](O)(C=O)CN(C)C

atom	x (Å)	y (Å)	z (Å)
C1	1.577	-0.373	-2.450
O2	1.235	-0.420	-1.069
C3	-0.130	-0.680	-0.801
O4	-0.977	0.212	-1.451
C5	-0.500	-2.064	-1.326
O6	-0.569	-3.044	-0.628
C7	-0.318	-0.572	0.713
N8	-0.535	0.823	1.081
C9	-1.380	0.933	2.261
C10	0.721	1.534	1.299
H11	1.614	-1.372	-2.887
H12	0.874	0.245	-3.004
H13	2.568	0.067	-2.503
H14	-1.116	0.916	-0.790
H15	-0.713	-2.107	-2.407
H16	-1.205	-1.144	0.976
H17	0.539	-1.020	1.223
H18	-2.344	0.463	2.070
H19	-1.547	1.984	2.487
H20	-0.927	0.460	3.141
H21	1.264	1.134	2.166
H22	1.355	1.438	0.422
H23	0.510	2.587	1.476

## C[S@@](=O)[C@@H]1N[C@H]1CN

atom	x (Å)	y (Å)	z (Å)
C1	-2.538	0.054	1.551
S2	-1.662	1.209	0.492
O3	-0.921	2.127	1.398
C4	-0.428	0.033	-0.071
N5	0.720	-0.149	0.813
C6	0.876	0.599	-0.448
C7	1.734	-0.051	-1.500
N8	1.490	-1.487	-1.536
H9	-3.000	-0.715	0.934
H10	-3.300	0.621	2.078
H11	-1.830	-0.380	2.254
H12	-0.814	-0.848	-0.566
H13	0.637	0.537	1.565
H14	0.979	1.672	-0.344
H15	2.777	0.214	-1.292
H16	1.477	0.372	-2.472
H17	2.084	-1.927	-2.223
H18	1.721	-1.883	-0.633